Relaxed molecules, computed positions (Å). Atoms in the order of the SMILES, hydrogens last

atom x y z
C1 2.63 0.26 0.10
S2 1.53 -0.74 1.12
C3 -0.01 0.26 1.06
N4 0.25 1.54 1.66
O5 -0.95 -0.46 1.83
C6 -0.52 0.47 -0.36
C7 -0.71 -0.81 -1.12
C8 -1.95 -1.11 -1.84
O9 -1.67 -1.73 -0.58
H10 3.64 -0.11 0.26
H11 2.39 0.17 -0.96
H12 2.57 1.30 0.41
H13 0.55 1.39 2.61
H14 -0.61 2.07 1.68
H15 -1.36 -1.13 1.27
H16 -1.48 0.99 -0.28
H17 0.17 1.11 -0.90
H18 0.20 -1.31 -1.45
H19 -1.93 -1.78 -2.68
H20 -2.75 -0.38 -1.82

Bonds of each atom but hydrogen, with their lengths:
C1: S2 1.80, H10 1.09, H11 1.09, H12 1.09
S2: C1 1.80, C3 1.84
C3: S2 1.84, N4 1.44, O5 1.41, C6 1.52
N4: C3 1.44, H13 1.01, H14 1.01
O5: C3 1.41, H15 0.96
C6: C3 1.52, C7 1.50, H16 1.09, H17 1.09
C7: C6 1.50, C8 1.46, O9 1.44, H18 1.09
C8: C7 1.46, O9 1.43, H19 1.07, H20 1.08
O9: C7 1.44, C8 1.43

SMILES: CS[C@](N)(O)C[C@@H]1CO1


atom x y z
C1 0.81 -0.38 2.62
C2 0.15 -1.38 2.04
C3 -0.05 -1.52 0.56
C4 0.69 -2.73 0.01
N5 0.33 -2.92 -1.39
O6 0.45 -0.40 -0.16
C7 -0.37 0.69 -0.17
C8 0.04 1.89 -0.58
C9 -0.89 3.06 -0.67
N10 -1.13 3.57 -2.02
H11 0.92 -0.35 3.70
H12 1.25 0.41 2.04
H13 -0.29 -2.17 2.64
H14 -1.11 -1.64 0.33
H15 0.38 -3.61 0.58
H16 1.76 -2.58 0.19
H17 0.80 -3.73 -1.77
H18 0.63 -2.12 -1.92
H19 -1.39 0.51 0.17
H20 1.07 2.01 -0.90
H21 -1.85 2.79 -0.23
H22 -0.50 3.89 -0.08
H23 -1.42 2.80 -2.62
H24 -0.27 3.92 -2.41

Bonds of each atom but hydrogen, with their lengths:
C1: C2 1.33, H11 1.09, H12 1.07
C2: C1 1.33, C3 1.50, H13 1.09
C3: C2 1.50, C4 1.52, O6 1.42, H14 1.09
C4: C3 1.52, N5 1.46, H15 1.09, H16 1.10
N5: C4 1.46, H17 1.01, H18 1.01
O6: C3 1.42, C7 1.36
C7: O6 1.36, C8 1.33, H19 1.09
C8: C7 1.33, C9 1.50, H20 1.09
C9: C8 1.50, N10 1.46, H21 1.09, H22 1.09
N10: C9 1.46, H23 1.02, H24 1.01

Double bonds: C1=C2, C7=C8

C3 [C@H]: H14, C4, O6 anticlockwise seen from C2
C7=C8 E: O6 and C9 on opposite sides

SMILES: C=C[C@H](CN)O/C=C/CN